Conformers (calculated, isolated molecules, atoms numbered as in the SMILES, hydrogens last, machine-learned potential, ±0.004 eV):

C#Cc1nc[nH]c1OCc1cccc2c1NCCC[C@H](Cl)C2

conformer: shape | energy above the lowest (eV)
1: N6-C7-O8-C9 -116°; C7-O8-C9-C10 65°; O8-C9-C10-C11 74° | 0.000
2: N6-C7-O8-C9 -171°; C7-O8-C9-C10 73°; O8-C9-C10-C11 22° | 0.091
3: N6-C7-O8-C9 -179°; C7-O8-C9-C10 179°; O8-C9-C10-C11 -9° | 0.101
4: N6-C7-O8-C9 -169°; C7-O8-C9-C10 176°; O8-C9-C10-C11 -115° | 0.106
5: N6-C7-O8-C9 -170°; C7-O8-C9-C10 -88°; O8-C9-C10-C11 3° | 0.115

CC(=O)N[C@@H]1CC[C@H](Cc2ccccc2)CC1

1: C1-C2-N4-C5 -179°; C2-N4-C5-C6 -161°; C7-C8-C9-C10 62°; C8-C9-C10-C11 -103°; N4 on C5 axial; C9 on C8 equatorial | 0.000
2: C1-C2-N4-C5 -178°; C2-N4-C5-C6 -79°; C7-C8-C9-C10 63°; C8-C9-C10-C11 -100°; N4 on C5 axial; C9 on C8 equatorial | 0.008
3: C1-C2-N4-C5 177°; C2-N4-C5-C6 -78°; C7-C8-C9-C10 -64°; C8-C9-C10-C11 -90°; N4 on C5 axial; C9 on C8 equatorial | 0.010
4: C1-C2-N4-C5 -177°; C2-N4-C5-C6 -158°; C7-C8-C9-C10 60°; C8-C9-C10-C11 73°; N4 on C5 equatorial; C9 on C8 axial | 0.026
5: C1-C2-N4-C5 180°; C2-N4-C5-C6 -79°; C7-C8-C9-C10 61°; C8-C9-C10-C11 74°; N4 on C5 equatorial; C9 on C8 axial | 0.029

CC(=O)N[C@@H]1CC[C@@H](Cc2ccccc2)CC1

1: C1-C2-N4-C5 -177°; C2-N4-C5-C6 -158°; C7-C8-C9-C10 -61°; C8-C9-C10-C11 -72°; N4 on C5 equatorial; C9 on C8 equatorial | 0.000
2: C1-C2-N4-C5 -177°; C2-N4-C5-C6 -155°; C7-C8-C9-C10 -175°; C8-C9-C10-C11 -102°; N4 on C5 equatorial; C9 on C8 equatorial | 0.004
3: C1-C2-N4-C5 180°; C2-N4-C5-C6 -82°; C7-C8-C9-C10 -62°; C8-C9-C10-C11 -77°; N4 on C5 equatorial; C9 on C8 equatorial | 0.005
4: C1-C2-N4-C5 -177°; C2-N4-C5-C6 -159°; C7-C8-C9-C10 -177°; C8-C9-C10-C11 -102°; N4 on C5 equatorial; C9 on C8 equatorial | 0.005
5: C1-C2-N4-C5 178°; C2-N4-C5-C6 -81°; C7-C8-C9-C10 62°; C8-C9-C10-C11 -89°; N4 on C5 equatorial; C9 on C8 equatorial | 0.037

C=CC[C@H](CC=O)c1ccc(N)cc1

1: C1-C2-C3-C4 -114°; C2-C3-C4-C5 64°; C3-C4-C5-C6 72°; C4-C5-C6-O7 3°; C3-C4-C8-C9 -87° | 0.000
2: C1-C2-C3-C4 -117°; C2-C3-C4-C5 -172°; C3-C4-C5-C6 71°; C4-C5-C6-O7 6°; C3-C4-C8-C9 -120° | 0.006
3: C1-C2-C3-C4 118°; C2-C3-C4-C5 -175°; C3-C4-C5-C6 178°; C4-C5-C6-O7 137°; C3-C4-C8-C9 -112° | 0.015
4: C1-C2-C3-C4 117°; C2-C3-C4-C5 -56°; C3-C4-C5-C6 87°; C4-C5-C6-O7 17°; C3-C4-C8-C9 66° | 0.021
5: C1-C2-C3-C4 119°; C2-C3-C4-C5 -175°; C3-C4-C5-C6 66°; C4-C5-C6-O7 -122°; C3-C4-C8-C9 -114° | 0.022